Calculated enthalpies of isomers (isolated molecules, 298.15 K):

C7H12N2O2S (±0.5 kcal/mol)

| isomer | enthalpy above the lowest of these (kcal/mol) |
| --- | --- |
| CN[C@@H]1[C@H]2CCS[C@@H]([N+](=O)[O-])[C@H]21 | 88.0 |
| C[C@@](CO)(CNO)c1ccns1 | 45.3 |
| CC(=O)[C@@]1(/C=N/O)CNCSC1 | 43.2 |
| C=C[C@@H](N/C=C\[S@@](C)=O)C(N)=O | 30.6 |
| C[C@@H](S)Oc1ccnn1CCO | 26.7 |
| CS(=O)(=O)C1CCN(C#N)CC1 | 20.1 |
| CS(=O)(=O)[C@@H]1CCNC[C@@H]1C#N | 15.2 |
| COC(=O)NC(=S)NC1CCC1 | 0.0 |

C9H8N4O3S (±0.3 kcal/mol)

| isomer | enthalpy above the lowest of these (kcal/mol) |
| --- | --- |
| O=S(=O)(c1cccnc1)c1c[nH]nc1/C=N\O | 1.8 |
| O=S(=O)(c1cccnc1)c1c[nH]nc1/C=N/O | 0.0 |

C14H18F4N2O (±0.3 kcal/mol)

| isomer | enthalpy above the lowest of these (kcal/mol) |
| --- | --- |
| NC[C@@H]1C[C@@H](Cc2c(F)c(C(F)F)cc(F)c2CCO)N1 | 1.5 |
| NC[C@@H]1C[C@H](Cc2c(F)c(C(F)F)cc(F)c2CCO)N1 | 0.0 |

C17H25BrN2O3 (±0.3 kcal/mol)

| isomer | enthalpy above the lowest of these (kcal/mol) |
| --- | --- |
| O[C@@H]1CC[C@@H]2CCCO[C@]2(Br)[C@@H]2NCCC[C@]12Oc1ccc[nH]1 | 1.6 |
| O[C@@H]1CC[C@@H]2CCCO[C@@]2(Br)[C@H]2NCCC[C@@]12Oc1ccc[nH]1 | 0.2 |
| O[C@@H]1CC[C@@H]2CCCO[C@@]2(Br)[C@@H]2NCCC[C@]12Oc1ccc[nH]1 | 0.1 |
| O[C@@H]1CC[C@@H]2CCCO[C@]2(Br)[C@H]2NCCC[C@]12Oc1ccc[nH]1 | 0.0 |

C6H7ClO3 (±0.2 kcal/mol)

| isomer | enthalpy above the lowest of these (kcal/mol) |
| --- | --- |
| COC(=O)[C@@H](C=O)/C=C/Cl | 0.9 |
| COC(=O)[C@@H](C=O)/C=C\Cl | 0.0 |

C13H13NOS (±0.3 kcal/mol)

| isomer | enthalpy above the lowest of these (kcal/mol) |
| --- | --- |
| COc1ccc(C/N=C\c2cccs2)cc1 | 4.9 |
| COc1ccc(C/N=C/c2cccs2)cc1 | 0.0 |